# Reaction thermochemistry, calculated (gas phase, 298.15 K, ±3 kJ/mol)

reaction                                                 ΔH (kJ/mol)
CC#CC1CC1S(C)(=O)=O + [H][H] → CC#CCCCS(C)(=O)=O         -144
CC#CC1CC1S(C)(=O)=O + ClCl → CS(=O)(=O)C1CC1C#CCCl + Cl  -101
CC#CC1CC1S(C)(=O)=O + [H][H] → CC=CC1CC1S(C)(=O)=O       -163
CC#CC1CC1S(C)(=O)=O + C → C#CC1CC1S(C)(=O)=O + CC        30